Conformers, calculated (isolated molecules, atoms numbered as in the SMILES, hydrogens last, machine-learned potential, ±0.1 kcal/mol)

CN(C)[C@@H]1C[C@@H](F)[C@H]2CCCCCC[C@H]21:

| conformer | shape | ΔE (kcal/mol) |
| --- | --- | --- |
| 1 | C1-N2-C4-C5 -178° | 0.00 |
| 2 | C1-N2-C4-C5 -77° | 0.85 |
| 3 | C1-N2-C4-C5 67° | 1.51 |

C=C[C@@H](OC/C=C/N(C)C)SC:

| conformer | shape | ΔE (kcal/mol) |
| --- | --- | --- |
| 1 | C1-C2-C3-O4 -6°; C2-C3-O4-C5 -166°; C3-O4-C5-C6 180°; O4-C5-C6-C7 111°; C6-C7-N8-C9 -147° | 0.00 |
| 2 | C1-C2-C3-O4 -5°; C2-C3-O4-C5 -164°; C3-O4-C5-C6 -172°; O4-C5-C6-C7 -115°; C6-C7-N8-C9 -10° | 0.30 |
| 3 | C1-C2-C3-O4 132°; C2-C3-O4-C5 -171°; C3-O4-C5-C6 63°; O4-C5-C6-C7 -110°; C6-C7-N8-C9 149° | 0.66 |
| 4 | C1-C2-C3-O4 -12°; C2-C3-O4-C5 -84°; C3-O4-C5-C6 -71°; O4-C5-C6-C7 118°; C6-C7-N8-C9 9° | 1.51 |
| 5 | C1-C2-C3-O4 132°; C2-C3-O4-C5 -166°; C3-O4-C5-C6 179°; O4-C5-C6-C7 117°; C6-C7-N8-C9 147° | 1.89 |